Torsional profiles (calculated, isolated molecules, the rest relaxed at each angle, atoms numbered as in the SMILES, hydrogens last, ±0.1 kcal/mol)

C1=C[C@@H]([C@@H]2CO2)CO1

| C2-C3-C4-C5 angle (degrees) | torsional energy (kcal/mol) |
| --- | --- |
| 0 | 1.7 |
| 30 | 0.5 |
| 60 | 2.2 |
| 90 | 4.6 |
| 120 | 3.6 |
| 150 | 1.5 |
| 180 | 2.8 |
| 210 | 3.0 |
| 240 | 0.6 |
| 270 | 0.1 |
| 300 | 2.2 |
| 330 | 3.7 |

C=C[C@@H](Br)CC

| C2-C3-C5-C6 angle (degrees) | torsional energy (kcal/mol) |
| --- | --- |
| 0 | 5.4 |
| 30 | 3.0 |
| 60 | 0.0 |
| 90 | 1.4 |
| 120 | 3.8 |
| 150 | 1.6 |
| 180 | 0.0 |
| 210 | 2.9 |
| 240 | 5.8 |
| 270 | 3.3 |
| 300 | 0.7 |
| 330 | 2.3 |